Calculated electron affinities of radicals (gas phase, 298.15 K, from a machine-learned potential, ±2 kJ/mol)

radical	anion	electron affinity (kJ/mol)
CCOC1(Cl)CCC2(O)N([Si](C)(C)CBr)CN(C([NH])=O)C12C	CCOC1(Cl)CCC2(O)N([Si](C)(C)CBr)CN(C([NH-])=O)C12C	277
[CH2]C(=O)CC(O)C(F)F	[CH2-]C(=O)CC(O)C(F)F	249
CC(=O)[CH]C(O)C(F)F	CC(=O)[CH-]C(O)C(F)F	241
CC(=O)CC([O])C(F)F	CC(=O)CC([O-])C(F)F	284
[CH2]C(=O)c1cnc(Cc2ccccc2)cn1	[CH2-]C(=O)c1cnc(Cc2ccccc2)cn1	217
[NH]C(CO)C(=O)NCCc1ccccc1	[NH-]C(CO)C(=O)NCCc1ccccc1	200
N[C](CO)C(=O)NCCc1ccccc1	N[C-](CO)C(=O)NCCc1ccccc1	146
NC(CO)C(=O)[N]CCc1ccccc1	NC(CO)C(=O)[N-]CCc1ccccc1	328
[CH2]S(=O)(=O)CS(=O)(=O)NCBr	[CH2-]S(=O)(=O)CS(=O)(=O)NCBr	282
CS(=O)(=O)[CH]S(=O)(=O)NCBr	CS(=O)(=O)[CH-]S(=O)(=O)NCBr	353
CS(=O)(=O)CS(=O)(=O)[N]CBr	CS(=O)(=O)CS(=O)(=O)[N-]CBr	414
CC(C)(C[S])Cc1ccccc1	CC(C)(C[S-])Cc1ccccc1	220
O=C(Br)[CH]C(=O)C1CC1	O=C(Br)[CH-]C(=O)C1CC1	351
O=C(Br)CC(=O)[C]1CC1	O=C(Br)CC(=O)[C-]1CC1	222
N#CC([NH])C[N+](=O)[O-]	N#CC([NH-])C[N+](=O)[O-]	228